Reaction enthalpies from bond strengths, calculated (isolated molecules, 298.15 K, bond dissociation enthalpies in kJ/mol, ±2 kJ/mol)

CCCC(N)CBr + bromine, BrBr -> NC(CBr)CCCBr + hydrogen bromide, Br; broken C-H in CCCC(N)CBr 424.4, Br-Br in bromine, BrBr 192.5; formed C-Br in NC(CBr)CCCBr 297.0, H-Br in hydrogen bromide, Br 364.7; ΔH 616.9 - 661.7 = -44.8 kJ/mol